## Conformers, computed (gas phase, atoms numbered as in the SMILES, hydrogens last, ±0.1 kcal/mol)

### CS(=O)(=O)c1ccc(CC#N)o1

conformer	shape	relative energy (kcal/mol)
1	C1-S2-C5-C6 -111°; C7-C8-C9-C10 1°	0.00
2	C1-S2-C5-C6 112°; C7-C8-C9-C10 -112°	0.42

### CS(=O)(=O)c1ccc(OS(=O)(=O)O)o1

conformer	shape	relative energy (kcal/mol)
1	C1-S2-C5-C6 -106°; C7-C8-O9-S10 -117°; C8-O9-S10-O11 171°; O9-S10-O13-H20 80°	0.00
2	C1-S2-C5-C6 95°; C7-C8-O9-S10 -140°; C8-O9-S10-O11 170°; O9-S10-O13-H20 74°	0.45
3	C1-S2-C5-C6 -109°; C7-C8-O9-S10 -72°; C8-O9-S10-O11 -173°; O9-S10-O13-H20 -77°	0.79
4	C1-S2-C5-C6 -109°; C7-C8-O9-S10 100°; C8-O9-S10-O11 -37°; O9-S10-O13-H20 78°	0.94

### 2-methylsulfonylfuran, CS(=O)(=O)c1ccco1

conformer	shape	relative energy (kcal/mol)
1	C1-S2-C5-C6 114°	0.00
2	C1-S2-C5-C6 180°	3.47

### C[S@](=O)c1ccc(-c2ccc(F)cc2)o1

conformer	shape	relative energy (kcal/mol)
1	C1-S2-C4-C5 -132°; C6-C7-C8-C9 6°	0.00
2	C1-S2-C4-C5 117°; C6-C7-C8-C9 -6°	0.04

### C[S@](=O)c1ccc(-c2ccc([N+](=O)[O-])cc2)o1

conformer	shape	relative energy (kcal/mol)
1	C1-S2-C4-C5 118°; C6-C7-C8-C9 -6°; C10-C11-N12-O13 179°	0.00
2	C1-S2-C4-C5 -132°; C6-C7-C8-C9 -176°; C10-C11-N12-O13 178°	0.21
3	C1-S2-C4-C5 -129°; C6-C7-C8-C9 -166°; C10-C11-N12-O13 1°	0.24

### C[S@](=O)c1ccc(-c2ccccc2)o1

conformer	shape	relative energy (kcal/mol)
1	C1-S2-C4-C5 -133°; C6-C7-C8-C9 11°	0.00
2	C1-S2-C4-C5 117°; C6-C7-C8-C9 -6°	0.00
3	C1-S2-C4-C5 -134°; C6-C7-C8-C9 1°	0.04